Relaxed molecules, calculated positions (bohr). Atoms in no particular order

atom	x (bohr)	y (bohr)	z (bohr)
O1	5.590	-2.619	-2.047
H2	2.453	0.434	0.027
N3	4.701	-1.836	-4.038
H4	-0.697	1.140	-5.815
H5	-5.131	1.260	4.866
C6	1.167	-0.579	-1.231
O7	5.727	-1.986	-6.092
C8	-1.700	0.028	3.158
C9	-3.321	0.438	5.432
C10	2.207	-0.636	-3.857
H11	0.086	-0.921	3.442
H12	-3.713	-1.345	6.380
H13	-1.585	3.494	6.478
O14	-2.113	1.960	7.288
H15	2.093	0.099	-7.728
C16	-2.439	0.855	0.891
H17	-4.224	1.811	0.626
C18	1.135	0.258	-5.937
O19	-1.201	0.643	-1.344
H20	0.963	-2.499	-0.500

Bonds of each atom but hydrogen, with their lengths:
O1: N3 2.317
N3: O1 2.317, O7 2.301, C10 2.774
C6: H2 2.065, C10 2.825, O19 2.667, H20 2.065
O7: N3 2.301
C8: C9 2.823, H11 2.042, C16 2.524
C9: H5 2.067, C8 2.823, H12 2.057, O14 2.687
C10: N3 2.774, C6 2.825, C18 2.505
O14: C9 2.687, H13 1.813
C16: C8 2.524, H17 2.042, O19 2.564
C18: H4 2.037, C10 2.505, H15 2.037
O19: C6 2.667, C16 2.564

Double bonds: O1=N3, C8=C16, C10=C18

SMILES: C=C(CO/C=C/CO)[N+](=O)[O-]

Atoms in the order of the SMILES: C18, C10, C6, O19, C16, C8, C9, O14, N3, O1, O7

atom	x (bohr)	y (bohr)	z (bohr)
H1	2.919	3.275	1.534
F2	1.540	-0.770	-4.140
N3	1.101	3.524	2.006
H4	-4.147	-1.566	0.507
C5	-0.357	-0.348	-0.152
H6	-3.074	-2.138	-2.593
C7	-2.516	-2.133	-0.609
H8	-2.369	1.812	2.405
C9	-0.571	1.609	1.450
H10	-2.022	-4.064	-0.096
F11	2.791	-3.283	-1.211
H12	0.838	4.374	3.679
F13	3.911	0.628	-1.143
C14	1.956	-0.921	-1.638

Bonds of each atom but hydrogen, with their lengths:
F2: C14 2.541
N3: H1 1.895, C9 2.602, H12 1.895
C5: C7 2.838, C9 2.538, C14 2.808
C7: H4 2.056, C5 2.838, H6 2.061, H10 2.058
C9: N3 2.602, C5 2.538, H8 2.046
F11: C14 2.541
F13: C14 2.543
C14: F2 2.541, C5 2.808, F11 2.541, F13 2.543

Double bond: C5=C9

SMILES: C/C(=C/N)C(F)(F)F

Atoms in the order of the SMILES: C7, C5, C9, N3, C14, F13, F2, F11

atom	x (bohr)	y (bohr)	z (bohr)
C1	-1.849	-6.760	0.896
C2	-0.391	-5.205	-0.642
H3	-1.146	-8.606	1.424
C4	0.047	6.665	-0.212
C5	3.322	1.642	2.874
H6	0.971	10.530	-0.332
H7	-5.330	-7.166	2.942
H8	1.435	-5.838	-1.303
H9	-2.234	9.882	0.314
C10	-0.602	9.285	-0.784
H11	-4.348	-0.198	-1.051
C12	-3.639	-2.037	-0.496
H13	-0.368	0.919	1.638
H14	6.270	-1.014	3.194
H15	3.266	1.697	-2.684
C16	2.288	0.397	-1.412
C17	0.595	4.514	0.297
H18	-0.869	0.260	-3.927
N19	4.863	-0.332	2.106
C20	1.272	1.910	0.852
C21	-4.201	-5.955	1.748
C22	-5.098	-3.590	1.042
C23	4.343	-1.260	-0.278
C24	0.334	-1.090	-2.940
H25	-1.049	9.505	-2.779
O26	5.406	-3.019	-1.263
H27	-6.931	-2.953	1.684
O28	3.555	2.815	4.800
H29	1.353	-2.177	-4.363
C30	-1.268	-2.819	-1.349

Bonds of each atom but hydrogen, with their lengths:
C1: C2 2.629, H3 2.045, C21 2.628
C2: C1 2.629, H8 2.043, C30 2.639
C4: C10 2.759, C17 2.277
C5: N19 2.619, C20 2.892, O28 2.267
C10: C4 2.759, H6 2.056, H9 2.056, H25 2.056
C12: H11 2.048, C22 2.628, C30 2.638
C16: H15 2.065, C20 2.906, C23 2.873, C24 2.892
C17: C4 2.277, C20 2.747
N19: C5 2.619, H14 1.905, C23 2.611
C20: C5 2.892, H13 2.071, C16 2.906, C17 2.747
C21: C1 2.628, H7 2.041, C22 2.626
C22: C12 2.628, C21 2.626, H27 2.044
C23: C16 2.873, N19 2.611, O26 2.279
C24: C16 2.892, H18 2.060, H29 2.060, C30 2.844
O26: C23 2.279
O28: C5 2.267
C30: C2 2.639, C12 2.638, C24 2.844

Double bonds: C5=O28, C23=O26
Triple bond: C4#C17
Aromatic bonds: C1:C2, C1:C21, C2:C30, C12:C22, C12:C30, C21:C22

SMILES: CC#C[C@@H]1C(=O)NC(=O)[C@H]1Cc1ccccc1

Atoms in the order of the SMILES: C10, C4, C17, C20, C5, O28, N19, C23, O26, C16, C24, C30, C2, C1, C21, C22, C12